Isomers (calculated, isolated molecules, 298.15 K)

C12H9ClO (±3 kJ/mol):

| isomer | relative enthalpy (kJ/mol) |
| --- | --- |
| Clc1ccc(/C=C/c2ccco2)cc1 | 130 |
| Oc1ccc(-c2ccc(Cl)cc2)cc1 | 24 |
| CC(=O)c1cccc2ccc(Cl)cc12 | 15 |
| CC(=O)c1ccc2cccc(Cl)c2c1 | 0 |

C9H13P (±1.9 kJ/mol):

| isomer | relative enthalpy (kJ/mol) |
| --- | --- |
| Cc1cccc(P(C)C)c1 | 0 |
| CC[P@](C)c1ccccc1 | 14 |

C15H28N4O3S (±1.4 kJ/mol):

| isomer | relative enthalpy (kJ/mol) |
| --- | --- |
| CC(=O)N([C@H]1CNS[C@H]1N[C@@H](O)[C@H]1N[C@@H]2CC[C@@H]2O1)C(C)(C)C | 18 |
| CC(=O)N([C@H]1CNS[C@H]1N[C@H](O)[C@@H]1N[C@H]2CC[C@H]2O1)C(C)(C)C | 0 |
| CC(=O)N([C@H]1CNS[C@H]1N[C@H](O)[C@H]1N[C@H]2CC[C@H]2O1)C(C)(C)C | 23 |

C8H12S (±1.7 kJ/mol):

| isomer | relative enthalpy (kJ/mol) |
| --- | --- |
| CCc1cscc1CC | 4 |
| C=C/C(=C/SC)C1CC1 | 190 |
| C#C[C@H]1CC[C@H](SC)C1 | 175 |
| CSCC#CCC1CC1 | 258 |
| C=C(C)/C(=C/S)C1CC1 | 177 |
| C#C[C@H]1CCC[C@@H]1SC | 174 |
| Cc1cscc1C(C)C | 0 |
| C=CC/C=C/C(=C)SC | 171 |
| C=CC[C@H](C=C)SC=C | 190 |
| CS[C@@H]1[C@H]2[C@H](C3CC3)[C@@H]12 | 313 |
| C=CCC1=CCC[C@H]1S | 99 |
| S[C@H]1C[C@H]1/C=C\C1CC1 | 230 |

C10H11NO (±0.9 kJ/mol):

| isomer | relative enthalpy (kJ/mol) |
| --- | --- |
| C/C=C/C=N/Oc1ccccc1 | 0 |
| C/C=C/C=N\Oc1ccccc1 | 3 |
| C/C=C\C=N\Oc1ccccc1 | 6 |
| C/C=C\C=N/Oc1ccccc1 | 10 |

C6H9BrS2 (±1.7 kJ/mol):

| isomer | relative enthalpy (kJ/mol) |
| --- | --- |
| C=C[C@H](SC)S/C=C\Br | 3 |
| C=C[C@H](Br)S/C=C\SC | 0 |